Calculated conformers of c1nnc2c(n1)COCNCC2 (isolated molecules, atoms numbered as in the SMILES, hydrogens last, ±0.4 kJ/mol)

conformer: shape | ΔE (kJ/mol)
- 1: differs in other angles | 0.00
- 2: differs in other angles | 9.56
- 3: differs in other angles | 12.66
- 4: differs in other angles | 15.42